# Enthalpies of homolysis, computed (isolated molecules, 298.15 K, ±0.5 kcal/mol)

## CN(C)c1csc(CO)n1

bond: radicals formed | enthalpy of homolysis (kcal/mol)
C-N: methyl radical, [CH3] + C[N]c1csc(CO)n1 | 69.6
C-N: C[N]C + OCc1n[c]cs1 | 100.4
C-C: CN(C)c1cs[c]n1 + [CH2]O | 100.2
C-O: [CH2]c1nc(N(C)C)cs1 + hydroxyl radical, [OH] | 79.0
C-H: [CH2]N(C)c1csc(CO)n1 + hydrogen atom, [H] | 91.8
C-H: CN(C)c1[c]sc(CO)n1 + hydrogen atom, [H] | 111.3
C-H: CN(C)c1csc([CH]O)n1 + hydrogen atom, [H] | 78.3
O-H: CN(C)c1csc(C[O])n1 + hydrogen atom, [H] | 105.9

## COC1CC([N+](=O)[O-])OC1=O

C-O: methyl radical, [CH3] + [O]C1CC([N+](=O)[O-])OC1=O | 86.9
C-O: methoxy radical, C[O] + O=C1[CH]CC([N+](=O)[O-])O1 | 79.8
C-H: [CH2]OC1CC([N+](=O)[O-])OC1=O + hydrogen atom, [H] | 98.0
C-H: CO[C]1CC([N+](=O)[O-])OC1=O + hydrogen atom, [H] | 86.4
C-H: COC1[CH]C([N+](=O)[O-])OC1=O + hydrogen atom, [H] | 101.8
C-H: COC1C[C]([N+](=O)[O-])OC1=O + hydrogen atom, [H] | 97.2
C-N: COC1C[CH]OC1=O + O=[N+][O-] | 58.9

## COC(C)CCBr

C-O: methyl radical, [CH3] + CC([O])CCBr | 84.1
C-O: methoxy radical, C[O] + C[CH]CCBr | 87.4
C-C: CO[CH]CCBr + methyl radical, [CH3] | 86.7
C-C: C[CH]OC + [CH2]CBr | 84.4
C-C: [CH2]C(C)OC + [CH2]Br | 92.1
C-Br: [CH2]CC(C)OC + bromine atom, [Br] | 72.3
C-H: [CH2]OC(C)CCBr + hydrogen atom, [H] | 95.7
C-H: CO[C](C)CCBr + hydrogen atom, [H] | 95.8
C-H: [CH2]C(CCBr)OC + hydrogen atom, [H] | 102.1
C-H: COC(C)[CH]CBr + hydrogen atom, [H] | 97.5
C-H: COC(C)C[CH]Br + hydrogen atom, [H] | 99.7

## NC1CC1CO

C-N: amino radical, [NH2] + OCC1[CH]C1 | 96.8
C-C: NC1[CH]C1 + [CH2]O | 97.7
C-O: [CH2]C1CC1N + hydroxyl radical, [OH] | 92.7
N-H: [NH]C1CC1CO + hydrogen atom, [H] | 94.7
C-H: N[C]1CC1CO + hydrogen atom, [H] | 100.2
C-H: NC1[CH]C1CO + hydrogen atom, [H] | 108.9
C-H: NC1C[C]1CO + hydrogen atom, [H] | 107.0
C-H: NC1CC1[CH]O + hydrogen atom, [H] | 91.1
O-H: NC1CC1C[O] + hydrogen atom, [H] | 106.1

## CC(=O)OCSCS

C-C: methyl radical, [CH3] + O=[C]OCSCS | 95.0
C-O: acetyl radical, C[C]=O + [O]CSCS | 98.2
C-O: CC([O])=O + [CH2]SCS | 82.3
C-S: [CH2]OC(C)=O + [S]CS | 74.1
C-S: CC(=O)OC[S] + [CH2]S | 68.2
C-S: [CH2]SCOC(C)=O + sulfanyl radical, [SH] | 68.9
C-H: [CH2]C(=O)OCSCS + hydrogen atom, [H] | 98.5
C-H: CC(=O)O[CH]SCS + hydrogen atom, [H] | 96.0
C-H: CC(=O)OCS[CH]S + hydrogen atom, [H] | 91.3
S-H: CC(=O)OCSC[S] + hydrogen atom, [H] | 87.7

## CS(=O)(=O)CNc1cccc([N+](=O)[O-])c1

C-S: methyl radical, [CH3] + O=[N+]([O-])c1cccc(NC[S](=O)=O)c1 | 69.2
C-S: C[S](=O)=O + [CH2]Nc1cccc([N+](=O)[O-])c1 | 62.7
C-N: [CH2]S(C)(=O)=O + [NH]c1cccc([N+](=O)[O-])c1 | 77.6
C-N: CS(=O)(=O)C[NH] + O=[N+]([O-])c1c[c]ccc1 | 102.2
C-H: [CH2]S(=O)(=O)CNc1cccc([N+](=O)[O-])c1 + hydrogen atom, [H] | 104.2
C-H: CS(=O)(=O)[CH]Nc1cccc([N+](=O)[O-])c1 + hydrogen atom, [H] | 88.4
N-H: CS(=O)(=O)C[N]c1cccc([N+](=O)[O-])c1 + hydrogen atom, [H] | 90.4
C-H: CS(=O)(=O)CNc1[c]ccc([N+](=O)[O-])c1 + hydrogen atom, [H] | 113.1
C-H: CS(=O)(=O)CNc1c[c]cc([N+](=O)[O-])c1 + hydrogen atom, [H] | 113.5
C-H: CS(=O)(=O)CNc1cc[c]c([N+](=O)[O-])c1 + hydrogen atom, [H] | 116.7
C-H: CS(=O)(=O)CNc1[c]c([N+](=O)[O-])ccc1 + hydrogen atom, [H] | 114.6
C-N: CS(=O)(=O)CNc1c[c]ccc1 + O=[N+][O-] | 73.2